## Computed tautomers (gas phase, 298.15 K, ±0.04 eV)

tautomer A: tautomer B; ΔH (A to B) (eV); ΔG (A to B) (eV)
C=CC1(S(=O)(=O)Nc2n[nH]cc2COC)CCCCC1: C=CC1(S(=O)(=O)NC2=NN=CC2COC)CCCCC1; 0.813; 0.816
C=CC1(S(=O)(=O)Nc2n[nH]cc2COC)CCCCC1: C=CC1(S(=O)(=O)N=C2NN=CC2COC)CCCCC1; 0.304; 0.297
C=CC1(S(=O)(=O)Nc2n[nH]cc2COC)CCCCC1: C=CC1(S(=O)(=O)N=c2[nH][nH]cc2COC)CCCCC1; 0.468; 0.459
C=CC1(S(=O)(=O)Nc2n[nH]cc2COC)CCCCC1: C=CC1(S(=O)(=O)Nc2[nH]ncc2COC)CCCCC1; -0.132; -0.127
C=CC12CCCNC1(C(CO)NC(=O)c1ccccc1)CCC2: C=CC12CCCNC1(C(CO)N=C(O)c1ccccc1)CCC2; 0.656; 0.644